Calculated forces (eV/Å, ±0.009) and positions (Å), distorted molecules. Atoms in the order of the SMILES, hydrogens last

**Nc1ccc([C@H]2CC[C@@H](CC(=O)O)C2=O)cc1**

Energy above the relaxed shape: 2.298 eV

atom Fx Fy Fz x y z
N1 2.907 -1.064 -2.327 4.242 -2.779 1.106
C2 -5.138 0.545 2.479 3.264 -2.072 0.504
C3 2.305 -0.633 1.377 3.157 -1.751 -0.858
C4 -2.984 0.273 2.615 2.185 -0.978 -1.384
C5 4.412 -1.558 -3.225 1.021 -0.589 -0.550
C6 -1.659 1.936 -2.138 -0.059 0.136 -1.150
C7 -0.723 3.592 5.206 -1.443 -0.589 -1.215
C8 5.046 -0.592 1.114 -2.534 0.657 -1.300
C9 0.646 -2.163 -1.635 -1.784 1.952 -0.752
C10 -0.013 0.358 -1.024 -2.395 2.567 0.458
C11 -1.943 3.158 1.057 -2.432 1.675 1.630
O12 1.837 -3.824 0.047 -1.944 0.636 1.778
O13 -0.065 2.146 -2.649 -3.126 2.277 2.646
C14 -1.104 -0.836 1.436 -0.283 1.559 -0.526
O15 -0.779 -0.792 -1.274 0.486 2.202 0.171
C16 -1.543 0.069 3.935 1.105 -0.989 0.731
C17 2.144 1.453 -7.266 2.096 -1.755 1.366
H18 -0.069 0.502 0.978 4.732 -3.364 0.408
H19 -0.552 -0.307 0.782 4.045 -3.302 1.916
H20 0.145 -0.070 -0.570 4.023 -2.030 -1.431
H21 -0.293 0.683 -1.774 2.271 -0.776 -2.396
H22 0.256 -0.520 0.887 0.156 0.443 -2.223
H23 -0.021 0.442 -2.014 -1.557 -1.021 -0.134
H24 0.086 -1.521 -1.813 -1.635 -1.322 -1.906
H25 -2.391 -0.650 1.891 -3.394 0.426 -0.816
H26 -0.490 0.608 -2.673 -2.787 0.748 -2.286
H27 -0.319 0.687 0.394 -1.716 2.594 -1.631
H28 -0.035 0.803 0.357 -1.759 3.389 0.726
H29 -0.083 0.368 0.321 -3.400 2.890 0.208
H30 0.036 -1.990 2.285 -3.171 1.704 3.355
H31 0.422 -0.412 -0.695 0.309 -0.624 1.427
H32 -0.036 -0.693 3.914 2.138 -1.880 2.349

**C=C(/C=C/C(C)(C)C)C(F)F**

Energy above the relaxed shape: 0.578 eV

atom Fx Fy Fz x y z
C1 3.953 -0.307 -1.727 -3.538 0.564 0.405
C2 -1.757 0.769 -0.339 -2.339 0.527 -0.283
C3 -1.137 -0.112 0.489 -1.068 0.141 0.311
C4 1.227 -0.822 -0.064 0.103 0.115 -0.304
C5 0.823 0.563 -2.635 1.403 -0.362 0.358
C6 0.448 -1.298 -0.129 2.405 0.805 0.217
C7 -1.960 1.390 -1.766 1.982 -1.567 -0.456
C8 -2.065 -1.202 1.534 1.306 -0.753 1.761
C9 -1.547 -2.610 2.270 -2.363 0.997 -1.757
F10 1.855 2.306 -0.656 -1.574 1.996 -1.940
F11 0.108 -0.138 -0.474 -1.953 -0.032 -2.545
H12 -1.649 0.481 -0.620 -4.397 0.876 -0.079
H13 -0.421 -0.387 1.583 -3.502 0.275 1.402
H14 0.199 0.060 0.051 -1.165 -0.180 1.342
H15 0.120 0.020 0.462 0.171 0.361 -1.369
H16 0.046 -0.026 -0.121 2.535 1.117 -0.813
H17 -0.598 1.319 0.709 2.085 1.621 0.792
H18 0.068 -0.057 -0.258 3.367 0.506 0.644
H19 1.092 -0.296 0.420 2.924 -1.871 -0.092
H20 0.132 -0.448 1.333 2.057 -1.258 -1.551
H21 0.128 -0.133 0.080 1.269 -2.390 -0.425
H22 0.522 -0.062 0.137 2.242 -1.095 2.159
H23 0.775 0.698 -0.094 0.565 -1.599 1.883
H24 0.127 0.190 0.147 0.918 0.049 2.385
H25 -0.487 0.106 -0.336 -3.367 1.261 -2.034